Isomers (calculated, gas phase, 298.15 K)

C6H12FNO3 (±0.2 kcal/mol)

| isomer | relative enthalpy (kcal/mol) |
| --- | --- |
| CC(=O)N[C@@H](O)[C@@H](O)CCF | 0.0 |
| CC(=O)N[C@@H](O)[C@H](O)CCF | 0.2 |

C12H14O (±0.2 kcal/mol)

| isomer | relative enthalpy (kcal/mol) |
| --- | --- |
| C=C(C)c1cccc(/C=C/CO)c1 | 0.0 |
| C=C(C)c1cccc(/C=C\CO)c1 | 2.0 |

C8H15NO4S (±0.2 kcal/mol)

| isomer | relative enthalpy (kcal/mol) |
| --- | --- |
| NS(=O)(=O)[C@@H]1CCC[C@@H](C(=O)O)CC1 | 0.0 |
| NS(=O)(=O)[C@@H]1CCC[C@H](C(=O)O)CC1 | 0.0 |

C6H11F3O2S (±0.5 kcal/mol)

| isomer | relative enthalpy (kcal/mol) |
| --- | --- |
| C[C@@H](CCC(F)(F)F)S(C)(=O)=O | 0.0 |
| C[C@@H](CCS(C)(=O)=O)C(F)(F)F | 0.2 |
| CS(=O)(=O)CCCCC(F)(F)F | 0.6 |
| CC(C)(CC(F)(F)F)S(C)(=O)=O | 0.7 |
| CC(C)(CS(C)(=O)=O)C(F)(F)F | 0.9 |
| C[C@@H](CC(F)(F)F)CS(C)(=O)=O | 1.2 |
| COC(CC(F)(F)F)(OC)SC | 22.0 |

C9H18BrN (±0.2 kcal/mol)

| isomer | relative enthalpy (kcal/mol) |
| --- | --- |
| CC(C)(C)[C@@H]1CCC[C@@H](Br)N1 | 0.0 |
| CC(C)(C)[C@@H]1CCC[C@H](Br)N1 | 5.4 |

C4H7NO3 (±0.18 kcal/mol)

| isomer | relative enthalpy (kcal/mol) |
| --- | --- |
| NC(=O)CO/C=C\O | 0.0 |
| NC(=O)CO/C=C/O | 3.5 |

C7H13FO2S (±0.5 kcal/mol)

| isomer | relative enthalpy (kcal/mol) |
| --- | --- |
| CS(=O)(=O)[C@@H]1CCC[C@@H](F)C1 | 0.0 |
| CS(=O)(=O)[C@H]1CC[C@@H](F)CC1 | 0.1 |
| CS(=O)(=O)[C@@H]1CC[C@@H](CF)C1 | 7.5 |

C19H27NOS (±0.3 kcal/mol)

| isomer | relative enthalpy (kcal/mol) |
| --- | --- |
| O[C@@H](c1ccc2c(n1)CCCC2)[C@]12CCCSC[C@@H]1CCC2 | 0.0 |
| O[C@@H](c1ccc2c(n1)CCCC2)[C@]12CCCSC[C@H]1CCC2 | 0.5 |
| O[C@@H](c1ccc2c(n1)CCCC2)[C@@]12CCCSC[C@@H]1CCC2 | 2.3 |
| O[C@@H](c1ccc2c(n1)CCCC2)[C@@]12CCCSC[C@H]1CCC2 | 2.6 |